Bonds broken and formed (calculated, gas phase, 298.15 K, bond dissociation enthalpies in kJ/mol, ±2 kJ/mol)

ClCc1cccc(Cl)c1 + chloromethane, CCl -> Cc1ccc(CCl)cc1Cl + hydrogen chloride, Cl: ΔH -46 kJ/mol
  broken: C-H in ClCc1cccc(Cl)c1 480, C-Cl in chloromethane, CCl 350
  formed: C-C in Cc1ccc(CCl)cc1Cl 445, H-Cl in hydrogen chloride, Cl 431